# Conformers of CC[C@@H]1[C@@H]2CC[C@H](S(=O)(=O)c3cccnc3)[C@H]2[C@]1(N)[C@@H](O)C#N, computed (gas phase, atoms numbered as in the SMILES, hydrogens last, machine-learned potential, ±0.4 kJ/mol)

conformer: shape | ΔE (kJ/mol)
1: C1-C2-C3-C4 -76°; C6-C7-S8-O9 -172°; C7-S8-C11-C12 84°; C17-C18-N19-H41 -89°; C17-C18-C20-O21 77°; hydrogen bond O21-H···O9 1.93 Å | 0.00
2: C1-C2-C3-C4 -76°; C6-C7-S8-O9 -42°; C7-S8-C11-C12 -98°; C17-C18-N19-H41 -88°; C17-C18-C20-O21 77°; hydrogen bond O21-H···O10 1.94 Å | 0.46
3: C1-C2-C3-C4 -76°; C6-C7-S8-O9 61°; C7-S8-C11-C12 -91°; C17-C18-N19-H41 -86°; C17-C18-C20-O21 76°; hydrogen bond O21-H···O10 1.90 Å | 5.73
4: C1-C2-C3-C4 -77°; C6-C7-S8-O9 -75°; C7-S8-C11-C12 106°; C17-C18-N19-H41 152°; C17-C18-C20-O21 74°; hydrogen bond O21-H···N19 2.15 Å | 13.55
5: C1-C2-C3-C4 -78°; C6-C7-S8-O9 69°; C7-S8-C11-C12 97°; C17-C18-N19-H41 -57°; C17-C18-C20-O21 -166°; hydrogen bond O21-H···N19 2.21 Å | 23.72